Calculated conformers (gas phase, atoms numbered as in the SMILES, hydrogens last, machine-learned potential, ±0.1 kcal/mol)

**CN[C@@H]1CC[C@@H](C#N)[C@@]2(O[C@@H]3CCC[C@@H]3C)CC[C@H](C#N)C[C@H]2C1**

conformer  shape                                                                                                                                      ΔE (kcal/mol)
1          C1-N2-C3-C4 -76°; C6-C9-O10-C11 -61°; C9-O10-C11-C12 -120°; C6 on C9 equatorial; O10 on C9 axial; C20 on C19 equatorial; C24 on C23 axial  0.00
2          C1-N2-C3-C4 -159°; C6-C9-O10-C11 63°; C9-O10-C11-C12 -97°; C6 on C9 equatorial; O10 on C9 axial; C20 on C19 equatorial; C24 on C23 axial   0.37
3          C1-N2-C3-C4 -63°; C6-C9-O10-C11 62°; C9-O10-C11-C12 -97°; C6 on C9 equatorial; O10 on C9 axial; C20 on C19 equatorial; C24 on C23 axial    0.64
4          C1-N2-C3-C4 -60°; C6-C9-O10-C11 63°; C9-O10-C11-C12 -104°; C6 on C9 equatorial; O10 on C9 axial; C20 on C19 equatorial; C24 on C23 axial   1.49
5          C1-N2-C3-C4 -59°; C6-C9-O10-C11 62°; C9-O10-C11-C12 -97°; C6 on C9 equatorial; O10 on C9 axial; C20 on C19 equatorial; C24 on C23 axial    2.18

**CN[C@@H]1CC[C@@H](C#N)[C@@]2(O[C@@H]3CCC[C@H]3C)CC[C@@H](C#N)C[C@@H]2C1**

conformer  shape                                                                                                                                      ΔE (kcal/mol)
1          C1-N2-C3-C4 -169°; C6-C9-O10-C11 60°; C9-O10-C11-C12 -101°; C6 on C9 equatorial; O10 on C9 axial; C20 on C19 axial; C24 on C23 equatorial  0.00
2          C1-N2-C3-C4 -81°; C6-C9-O10-C11 58°; C9-O10-C11-C12 -108°; C6 on C9 equatorial; O10 on C9 axial; C20 on C19 axial; C24 on C23 equatorial   0.45
3          C1-N2-C3-C4 -168°; C6-C9-O10-C11 51°; C9-O10-C11-C12 -153°; C6 on C9 equatorial; O10 on C9 axial; C20 on C19 axial; C24 on C23 equatorial  1.02
4          C1-N2-C3-C4 -176°; C6-C9-O10-C11 65°; C9-O10-C11-C12 -105°; C6 on C9 equatorial; O10 on C9 axial; C20 on C19 axial; C24 on C23 equatorial  2.44